Conformers (computed, gas phase, atoms numbered as in the SMILES, hydrogens last, machine-learned potential, ±0.4 kJ/mol)

**C[C@H]([C@H]1C[C@@H](NC(=O)[C@H]2CCCSC2)OC[C@H]1CO)N(C)C**

conformer	shape	relative energy (kJ/mol)
1	C1-C2-C3-C4 62°; C4-C5-N6-C7 -145°; C5-N6-C7-O8 11°; N6-C7-C9-C10 125°; C16-C17-C18-O19 -54°; C2 on C3 equatorial; N6 on C5 equatorial; C18 on C17 axial; C7 on C9 equatorial	0.00
2	C1-C2-C3-C4 61°; C4-C5-N6-C7 -64°; C5-N6-C7-O8 8°; N6-C7-C9-C10 139°; C16-C17-C18-O19 -157°; hydrogen bond O19-H···N20 1.80 Å	6.51
3	C1-C2-C3-C4 -26°; C4-C5-N6-C7 -78°; C5-N6-C7-O8 1°; N6-C7-C9-C10 123°; C16-C17-C18-O19 -62°; C2 on C3 equatorial; N6 on C5 equatorial; C18 on C17 axial; C7 on C9 equatorial	15.97
4	C1-C2-C3-C4 60°; C4-C5-N6-C7 -74°; C5-N6-C7-O8 5°; N6-C7-C9-C10 -76°; C16-C17-C18-O19 -157°; hydrogen bond O19-H···N20 1.80 Å	25.49
5	C1-C2-C3-C4 60°; C4-C5-N6-C7 -69°; C5-N6-C7-O8 10°; N6-C7-C9-C10 17°; C16-C17-C18-O19 -54°	28.72

**CC(C)[C@H]1CCCC[C@H]1C**

conformer	shape	relative energy (kJ/mol)
1	C1-C2-C4-C5 58°; C2 on C4 equatorial; C10 on C9 axial	0.00
2	C1-C2-C4-C5 -38°; C2 on C4 equatorial; C10 on C9 axial	6.82
3	C1-C2-C4-C5 63°; C2 on C4 axial; C10 on C9 equatorial	16.47
4	C1-C2-C4-C5 56°	22.71
5	C1-C2-C4-C5 -85°; C2 on C4 axial; C10 on C9 equatorial	23.58

**CC(C)[C@H]1CCCC[C@@H]1C**

conformer	shape	relative energy (kJ/mol)
1	C1-C2-C4-C5 59°; C2 on C4 equatorial; C10 on C9 equatorial	0.00
2	C1-C2-C4-C5 -82°; C2 on C4 equatorial; C10 on C9 equatorial	8.13
3	C1-C2-C4-C5 141°; C2 on C4 equatorial; C10 on C9 equatorial	12.23
4	C1-C2-C4-C5 74°	22.23
5	C1-C2-C4-C5 169°	24.43

**COC(=O)CC(F)F**

conformer	shape	relative energy (kJ/mol)
1	C1-O2-C3-O4 -1°; O2-C3-C5-C6 152°; C3-C5-C6-F7 -71°	0.00
2	C1-O2-C3-O4 -1°; O2-C3-C5-C6 -45°; C3-C5-C6-F7 -179°	2.52
3	C1-O2-C3-O4 -3°; O2-C3-C5-C6 -84°; C3-C5-C6-F7 64°	10.82
4	C1-O2-C3-O4 -180°; O2-C3-C5-C6 -169°; C3-C5-C6-F7 -169°	32.87

14
COC(=O)CC(F)F conformer 1, 0.00 kJ/mol
C 1.5966 -0.7538 1.8692
O 1.2740 -0.4723 0.4999
C 0.0885 0.1190 0.3249
O -0.6699 0.3909 1.2198
C -0.1576 0.4390 -1.1263
C -1.6303 0.4488 -1.4347
F -2.1097 -0.8217 -1.4055
F -1.8220 0.9192 -2.6948
H 2.5688 -1.2307 1.8458
H 1.6316 0.1687 2.4423
H 0.8510 -1.4155 2.3004
H 0.2473 1.4321 -1.3225
H 0.3492 -0.2710 -1.7749
H -2.2175 1.0473 -0.7436

14
COC(=O)CC(F)F conformer 2, 2.52 kJ/mol
C -0.9717 1.6102 1.3995
O -0.7171 0.6190 0.3946
C 0.5517 0.5861 -0.0428
O 1.4149 1.3252 0.3447
C 0.7327 -0.4737 -1.0992
C 0.0781 -1.7814 -0.7368
F 0.3101 -2.6835 -1.7248
F 0.6413 -2.2749 0.3971
H -0.7655 2.6022 1.0078
H -2.0199 1.5048 1.6520
H -0.3447 1.4302 2.2680
H 1.7956 -0.6354 -1.2548
H 0.2891 -0.1145 -2.0278
H -0.9946 -1.7142 -0.5774

14
COC(=O)CC(F)F conformer 3, 10.82 kJ/mol
C 2.2710 0.7410 -0.1999
O 0.9667 0.5921 0.3750
C -0.0178 0.4562 -0.5207
O 0.1395 0.5035 -1.7117
C -1.3492 0.2367 0.1569
C -1.5739 -1.2110 0.5290
F -0.6610 -1.6242 1.4422
F -1.4353 -2.0054 -0.5607
H 2.9498 0.8201 0.6406
H 2.5105 -0.1261 -0.8092
H 2.3115 1.6345 -0.8167
H -1.4136 0.8316 1.0653
H -2.1329 0.5317 -0.5358
H -2.5654 -1.3807 0.9457

14
COC(=O)CC(F)F conformer 4, 32.87 kJ/mol
C 1.4610 -1.6386 0.2560
O 0.1860 -1.7761 -0.3689
C -0.6139 -0.7047 -0.5156
O -1.6847 -0.8346 -1.0394
C -0.0930 0.6339 -0.0399
C -1.1940 1.6625 -0.0238
F -0.6431 2.8923 0.1656
F -2.0170 1.4300 1.0273
H 1.9321 -2.6103 0.1642
H 2.0745 -0.8935 -0.2466
H 1.3571 -1.3877 1.3099
H 0.3351 0.5754 0.9590
H 0.6923 0.9703 -0.7180
H -1.7923 1.6810 -0.9298